Enthalpies of isomers, calculated (gas phase, 298.15 K):

**C6H9F2N (±1.7 kJ/mol)**

isomer: enthalpy above the lowest of these (kJ/mol)
- CC#CC[C@H](N)C(F)F: 27
- C=C[C@H](F)N/C=C/CF: 21
- C=C(/C=C/CN)C(F)F: 0

**C9H9NO4 (±3 kJ/mol)**

- O=[N+]([O-])c1ccc(/C=C(\O)CO)cc1: 324
- O=COCCc1ccc([N+](=O)[O-])cc1: 269
- CCOC(=O)c1cccc([N+](=O)[O-])c1: 241
- O=C(O)C[C@H](c1ccccc1)[N+](=O)[O-]: 209
- O=C(O)CCc1ccc([N+](=O)[O-])cc1: 206
- C#CC[C@H]1C(=O)NC(=O)[C@@H]1OC(C)=O: 71
- CC#C[C@H]1C(=O)NC(=O)[C@@H]1OC(C)=O: 69
- NC(=O)COC(=O)/C=C/c1ccco1: 49
- COC(=O)c1cccnc1C(=O)OC: 25
- COC(=O)c1ccncc1C(=O)OC: 22
- COC(=O)c1ncccc1OC(C)=O: 12
- COC(=O)c1cncc(C(=O)OC)c1: 0

**C7H14O4 (±0.9 kJ/mol)**

- CO[C@](O)(CCCO)[C@@H]1CO1: 7
- CO[C@](O)(CCCO)[C@H]1CO1: 0

**C8H15BFNO4S (±1.1 kJ/mol)**

- CS(=O)(=O)/C=C\[C@H]1CNCC[C@@]1(F)B(O)O: 15
- CS(=O)(=O)/C=C/[C@H]1CNCC[C@]1(F)B(O)O: 4
- CS(=O)(=O)/C=C/[C@H]1CNCC[C@@]1(F)B(O)O: 4
- CS(=O)(=O)/C=C\[C@H]1CNCC[C@]1(F)B(O)O: 0

**C10H9ClO2 (±1 kJ/mol)**

- O=C1O[C@H](c2ccccc2)C[C@@H]1Cl: 3
- O=C1O[C@H](c2ccccc2)C[C@H]1Cl: 0

**C15H16S2 (±1.1 kJ/mol)**

- C=C[C@@H](C[C@@H](C=C)c1cccs1)c1cccs1: 3
- C=C[C@H](C[C@@H](C=C)c1cccs1)c1cccs1: 0

**C10H11FO2 (±1 kJ/mol)**

- F[C@H](C[C@@H]1CO1)Oc1ccccc1: 0
- F[C@H](C[C@H]1CO1)Oc1ccccc1: 0

**C17H22N2S (±4 kJ/mol)**

- C(#C[C@H]1CSCC[C@@H]2CCCN[C@H]2C1)c1cccnc1: 87
- c1ccc2c(CC[C@H]3CCCCSCC3)cnnc2c1: 0